# Calculated conformers (isolated molecules, atoms numbered as in the SMILES, hydrogens last, machine-learned potential, ±0.1 kcal/mol)

## C[Si](C)(C)[C@@]1(B(O)OCN)NC[C@@H](Cl)CN1

conformer	shape	relative energy (kcal/mol)
1	C1-Si2-C5-B6 -174°; Si2-C5-B6-O7 -88°; C5-B6-O7-H26 -6°; C5-B6-O8-C9 -171°; B6-O8-C9-N10 66°; Si2 on C5 equatorial; B6 on C5 axial; Cl14 on C13 axial; hydrogen bond O7-H···N16 2.17 Å	0.00
2	C1-Si2-C5-B6 -60°; Si2-C5-B6-O7 -89°; C5-B6-O7-H26 -5°; C5-B6-O8-C9 11°; B6-O8-C9-N10 96°; Si2 on C5 equatorial; B6 on C5 axial; Cl14 on C13 axial; hydrogen bond O7-H···N16 2.10 Å	2.47
3	C1-Si2-C5-B6 -173°; Si2-C5-B6-O7 89°; C5-B6-O7-H26 3°; C5-B6-O8-C9 6°; B6-O8-C9-N10 118°; Si2 on C5 equatorial; B6 on C5 axial; Cl14 on C13 axial; hydrogen bond O7-H···N11 2.11 Å	3.54
4	C1-Si2-C5-B6 -74°; Si2-C5-B6-O7 -92°; C5-B6-O7-H26 175°; C5-B6-O8-C9 -4°; B6-O8-C9-N10 -120°; Si2 on C5 equatorial; B6 on C5 axial; Cl14 on C13 axial	6.29
5	C1-Si2-C5-B6 69°; Si2-C5-B6-O7 -90°; C5-B6-O7-H26 -172°; C5-B6-O8-C9 -164°; B6-O8-C9-N10 -53°; hydrogen bond O7-H···N10 1.95 Å	13.43

## C[Si](C)(C)[C@]1(Br)CCC[C@H]1Cl

conformer	shape	relative energy (kcal/mol)
1	C1-Si2-C5-Br6 72°	0.00
2	C1-Si2-C5-Br6 175°	2.87